Tautomeric equilibria, calculated (gas phase, 298.15 K, ±1.9 kJ/mol)

| tautomer A | tautomer B | ΔH (A to B) (kJ/mol) | ΔG (A to B) (kJ/mol) |
| --- | --- | --- | --- |
| O=C(O)C1CC(O)=C(O)O1 | O=C1OC(C(=O)O)CC1O | -110 | -108 |
| O=C1CC(C(=O)O)OC1O | O=C1OC(C(=O)O)CC1O | -51 | -52 |
| OC1=CC(=C(O)O)OC1O | O=C1OC(C(=O)O)CC1O | -171 | -168 |
| OC(O)=C1CC(O)=C(O)O1 | O=C1OC(C(=O)O)CC1O | -211 | -204 |
| OC(O)=C1CC(=S)C(O)O1 | O=C1OC(C(=O)O)CC1S | -198 | -194 |
| O=C(O)C1C=C(S)C(O)O1 | O=C1OC(C(=O)O)CC1S | -85 | -85 |
| O=C1OC(=C(O)O)CC1S | O=C1OC(C(=O)O)CC1S | -99 | -97 |
| OC(O)=C1CC(S)=C(O)O1 | O=C1OC(C(=O)O)CC1S | -179 | -174 |
| OC1=C(C(F)(F)F)CC(C(F)(F)F)O1 | O=C1OC(C(F)(F)F)CC1C(F)(F)F | -81 | -81 |
| OC1=C(Cc2ccccc2)CC(C(F)(F)F)O1 | O=C1OC(C(F)(F)F)CC1Cc1ccccc1 | -97 | -94 |
| OC1=C(O)OC(C(F)(F)F)C1 | O=C1OC(C(F)(F)F)CC1O | -109 | -105 |
| OC1=CC(C(F)(F)F)OC1O | O=C1OC(C(F)(F)F)CC1O | -81 | -80 |
| O=C1CC(C(F)(F)F)OC1O | O=C1OC(C(F)(F)F)CC1O | -58 | -59 |
| O=[N+]([O-])C1=C(O)OC(C(F)(F)F)C1 | O=C1OC(C(F)(F)F)CC1[N+](=O)[O-] | -41 | -44 |
| O=C1OC(C(F)(F)F)CC1=[N+]([O-])O | O=C1OC(C(F)(F)F)CC1[N+](=O)[O-] | -19 | -22 |